**Computed acidities (gas phase, 298.15 K, from a machine-learned potential, ±1.9 kJ/mol)**

**Nc1cscc1C1CC1**

| ion formed | atom | deprotonation enthalpy (kJ/mol) |
| --- | --- | --- |
| [NH-]c1cscc1C1CC1 | N | 1539.3 |

**Nc1cscc1CO**

| ion formed | atom | deprotonation enthalpy (kJ/mol) |
| --- | --- | --- |
| [NH-]c1cscc1CO | N | 1499.9 |
| Nc1cscc1C[O-] | O | 1515.8 |

**Nc1cscc1F**

| ion formed | atom | deprotonation enthalpy (kJ/mol) |
| --- | --- | --- |
| [NH-]c1cscc1F | N | 1529.9 |